# Conformers, calculated (isolated molecules, atoms numbered as in the SMILES, hydrogens last, from a machine-learned potential, ±0.1 kcal/mol)

## O/N=C/[C@](O)(c1ccccc1)C1CCC1

conformer	shape	energy above the lowest (kcal/mol)
1	H16-O1-N2-C3 -179°; N2-C3-C4-O5 -3°; C3-C4-O5-H18 2°; C3-C4-C6-C7 -58°; C3-C4-C12-C13 -172°; hydrogen bond O5-H···N2 2.00 Å	0.00
2	H16-O1-N2-C3 -179°; N2-C3-C4-O5 -2°; C3-C4-O5-H18 0°; C3-C4-C6-C7 122°; C3-C4-C12-C13 -70°; hydrogen bond O5-H···N2 2.00 Å	0.87
3	H16-O1-N2-C3 -180°; N2-C3-C4-O5 4°; C3-C4-O5-H18 -9°; C3-C4-C6-C7 -41°; C3-C4-C12-C13 68°; hydrogen bond O5-H···N2 2.01 Å	2.15
4	H16-O1-N2-C3 -180°; N2-C3-C4-O5 -121°; C3-C4-O5-H18 71°; C3-C4-C6-C7 -42°; C3-C4-C12-C13 72°	2.30

## O/N=C\[C@](O)(c1ccccc1)C1CCC1

conformer	shape	energy above the lowest (kcal/mol)
1	H16-O1-N2-C3 -179°; N2-C3-C4-O5 54°; C3-C4-O5-H18 -55°; C3-C4-C6-C7 -36°; C3-C4-C12-C13 -66°; hydrogen bond O5-H···O1 1.99 Å	0.00
2	H16-O1-N2-C3 175°; N2-C3-C4-O5 -42°; C3-C4-O5-H18 44°; C3-C4-C6-C7 -59°; C3-C4-C12-C13 177°; hydrogen bond O5-H···O1 1.89 Å	1.08
3	H16-O1-N2-C3 177°; N2-C3-C4-O5 -48°; C3-C4-O5-H18 52°; C3-C4-C6-C7 138°; C3-C4-C12-C13 176°; hydrogen bond O5-H···O1 1.94 Å	2.31

## C[Si](C)(C)[C@]12C[C@H](NC(=O)c3nnn[nH]3)S[C@@]1(N)C2

conformer	shape	energy above the lowest (kcal/mol)
1	C1-Si2-C5-C6 -171°; C6-C7-N8-C9 68°; C7-N8-C9-O10 0°; N8-C9-C11-N12 1°; S16-C17-N18-H34 72°	0.00
2	C1-Si2-C5-C6 -161°; C6-C7-N8-C9 148°; C7-N8-C9-O10 -7°; N8-C9-C11-N12 -3°; S16-C17-N18-H34 75°	0.16
3	C1-Si2-C5-C6 -161°; C6-C7-N8-C9 130°; C7-N8-C9-O10 -3°; N8-C9-C11-N12 0°; S16-C17-N18-H34 -50°	0.29
4	C1-Si2-C5-C6 -41°; C6-C7-N8-C9 123°; C7-N8-C9-O10 -2°; N8-C9-C11-N12 -1°; S16-C17-N18-H34 -50°	0.32

## C[Si](C)(C)[C@]12C[C@@H](NC(=O)c3nnn[nH]3)S[C@@]1(N)C2

conformer	shape	energy above the lowest (kcal/mol)
1	C1-Si2-C5-C6 76°; C6-C7-N8-C9 -77°; C7-N8-C9-O10 4°; N8-C9-C11-N12 0°; S16-C17-N18-H34 72°	0.00
2	C1-Si2-C5-C6 76°; C6-C7-N8-C9 -162°; C7-N8-C9-O10 4°; N8-C9-C11-N12 2°; S16-C17-N18-H34 -49°	0.47
3	C1-Si2-C5-C6 75°; C6-C7-N8-C9 -132°; C7-N8-C9-O10 4°; N8-C9-C11-N12 0°; S16-C17-N18-H34 74°	1.48
4	C1-Si2-C5-C6 -44°; C6-C7-N8-C9 -122°; C7-N8-C9-O10 2°; N8-C9-C11-N12 0°; S16-C17-N18-H34 -45°	1.54